Conformers, computed (gas phase, atoms numbered as in the SMILES, hydrogens last, ±0.1 kcal/mol):

**C[Si](C)(C)/C=C/C=C/c1ccc(C#N)cc1**

conformer	shape	energy above the lowest (kcal/mol)
1	C1-Si2-C5-C6 -122°; C5-C6-C7-C8 180°; C7-C8-C9-C10 -176°	0.00
2	C1-Si2-C5-C6 0°; C5-C6-C7-C8 -27°; C7-C8-C9-C10 -12°	3.19

**C[Si](C)(C)/C=C/C=C\c1ccc(C#N)cc1**

conformer	shape	energy above the lowest (kcal/mol)
1	C1-Si2-C5-C6 118°; C5-C6-C7-C8 -176°; C7-C8-C9-C10 -141°	0.00
2	C1-Si2-C5-C6 -167°; C5-C6-C7-C8 171°; C7-C8-C9-C10 143°	1.05
3	C1-Si2-C5-C6 -5°; C5-C6-C7-C8 40°; C7-C8-C9-C10 -136°	3.63
4	C1-Si2-C5-C6 -117°; C5-C6-C7-C8 -44°; C7-C8-C9-C10 -41°	3.65

**C[Si](C)(C)/C=C/C=C/c1ccco1**

conformer	shape	energy above the lowest (kcal/mol)
1	C1-Si2-C5-C6 -121°; C5-C6-C7-C8 180°; C7-C8-C9-C10 -180°	0.00
2	C1-Si2-C5-C6 120°; C5-C6-C7-C8 180°; C7-C8-C9-C10 0°	1.16
3	C1-Si2-C5-C6 0°; C5-C6-C7-C8 25°; C7-C8-C9-C10 -178°	3.12
4	C1-Si2-C5-C6 -124°; C5-C6-C7-C8 21°; C7-C8-C9-C10 -180°	3.14
5	C1-Si2-C5-C6 -116°; C5-C6-C7-C8 -20°; C7-C8-C9-C10 -1°	4.42

**C[Si](C)(C)/C=C\C=C/c1ccco1**

conformer	shape	energy above the lowest (kcal/mol)
1	C1-Si2-C5-C6 180°; C5-C6-C7-C8 -180°; C7-C8-C9-C10 179°	0.00
2	C1-Si2-C5-C6 176°; C5-C6-C7-C8 -170°; C7-C8-C9-C10 25°	0.77

**C[Si](C)(C)/C=C\C=C\c1ccco1**

conformer	shape	energy above the lowest (kcal/mol)
1	C1-Si2-C5-C6 179°; C5-C6-C7-C8 -180°; C7-C8-C9-C10 180°	0.00
2	C1-Si2-C5-C6 -61°; C5-C6-C7-C8 180°; C7-C8-C9-C10 0°	1.29
3	C1-Si2-C5-C6 -62°; C5-C6-C7-C8 -179°; C7-C8-C9-C10 0°	1.29
4	C1-Si2-C5-C6 -28°; C5-C6-C7-C8 180°; C7-C8-C9-C10 -1°	1.80
5	C1-Si2-C5-C6 -147°; C5-C6-C7-C8 -41°; C7-C8-C9-C10 -180°	3.87

**C[Si](C)(C)/C=C/C=C/c1cccs1**

conformer	shape	energy above the lowest (kcal/mol)
1	C1-Si2-C5-C6 -122°; C5-C6-C7-C8 -180°; C7-C8-C9-C10 179°	0.00
2	C1-Si2-C5-C6 -118°; C5-C6-C7-C8 -179°; C7-C8-C9-C10 7°	1.11
3	C1-Si2-C5-C6 180°; C5-C6-C7-C8 -180°; C7-C8-C9-C10 -180°	1.15
4	C1-Si2-C5-C6 -180°; C5-C6-C7-C8 -180°; C7-C8-C9-C10 0°	2.22
5	C1-Si2-C5-C6 -119°; C5-C6-C7-C8 -23°; C7-C8-C9-C10 178°	3.19